Heats of reaction (computed, gas phase, 298.15 K, from a machine-learned potential, ±3 kJ/mol)

reaction: type; ΔH (kJ/mol); Gibbs energy of reaction (kJ/mol); log10 K
ClC1CCCC(Cl)N1 + O (water) -> OC1CCCC(Cl)N1 + Cl (hydrogen chloride): exchange of chlorine for hydroxyl; 4; 7; -1.2
CCCCC(CCc1ccccc1)C(=O)O + O[N+](=O)[O-] (nitric acid) -> CCCCC(CCc1cccc([N+](=O)[O-])c1)C(=O)O + O (water): nitration of the aromatic ring with nitric acid; -132; -124; 21.7
CC(=O)Oc1ccnc(C(C)(C)C)n1 + O[N+](=O)[O-] (nitric acid) -> CC(=O)Oc1nc(C(C)(C)C)ncc1[N+](=O)[O-] + O (water): nitration of the aromatic ring with nitric acid; -101; -93; 16.3
COCC(C)CN + ClCl (chlorine) -> COCC(C)(Cl)CN + Cl (hydrogen chloride): chlorination of a saturated carbon; -144; -140; 24.5